Conformers, computed (gas phase, atoms numbered as in the SMILES, hydrogens last, from a machine-learned potential, ±0.004 eV)

**CC(=O)CC[C@H](Br)CCl**

conformer: shape | ΔE (eV)
- 1: C1-C2-C4-C5 175°; C2-C4-C5-C6 -64°; C4-C5-C6-Br7 -60°; C5-C6-C8-Cl9 -65° | 0.000
- 2: C1-C2-C4-C5 176°; C2-C4-C5-C6 -66°; C4-C5-C6-Br7 -63°; C5-C6-C8-Cl9 56° | 0.022
- 3: C1-C2-C4-C5 -151°; C2-C4-C5-C6 95°; C4-C5-C6-Br7 -58°; C5-C6-C8-Cl9 -67° | 0.069
- 4: C1-C2-C4-C5 -167°; C2-C4-C5-C6 60°; C4-C5-C6-Br7 -180°; C5-C6-C8-Cl9 -81° | 0.073
- 5: C1-C2-C4-C5 -90°; C2-C4-C5-C6 -66°; C4-C5-C6-Br7 -71°; C5-C6-C8-Cl9 -67° | 0.077

**OCC/N=C/C=C\C1CC1**

- 1: H11-O1-C2-C3 -45°; O1-C2-C3-N4 58°; C2-C3-N4-C5 133°; N4-C5-C6-C7 -178°; C6-C7-C8-C9 -59°; hydrogen bond O1-H···N4 2.29 Å | 0.000
- 2: H11-O1-C2-C3 -46°; O1-C2-C3-N4 58°; C2-C3-N4-C5 136°; N4-C5-C6-C7 -177°; C6-C7-C8-C9 120°; hydrogen bond O1-H···N4 2.30 Å | 0.000
- 3: H11-O1-C2-C3 -45°; O1-C2-C3-N4 58°; C2-C3-N4-C5 130°; N4-C5-C6-C7 -180°; C6-C7-C8-C9 -74°; hydrogen bond O1-H···N4 2.30 Å | 0.006
- 4: H11-O1-C2-C3 47°; O1-C2-C3-N4 -58°; C2-C3-N4-C5 -135°; N4-C5-C6-C7 180°; C6-C7-C8-C9 -80° | 0.006
- 5: H11-O1-C2-C3 45°; O1-C2-C3-N4 -57°; C2-C3-N4-C5 -131°; N4-C5-C6-C7 180°; C6-C7-C8-C9 37°; hydrogen bond O1-H···N4 2.28 Å | 0.050

**OCC/N=C\C=C/C1CC1**

- 1: H11-O1-C2-C3 -49°; O1-C2-C3-N4 56°; C2-C3-N4-C5 173°; N4-C5-C6-C7 177°; C6-C7-C8-C9 147°; hydrogen bond O1-H···N4 2.25 Å | 0.000
- 2: H11-O1-C2-C3 64°; O1-C2-C3-N4 -66°; C2-C3-N4-C5 105°; N4-C5-C6-C7 176°; C6-C7-C8-C9 144° | 0.061
- 3: H11-O1-C2-C3 -49°; O1-C2-C3-N4 55°; C2-C3-N4-C5 170°; N4-C5-C6-C7 -178°; C6-C7-C8-C9 -143°; hydrogen bond O1-H···N4 2.25 Å | 0.109
- 4: H11-O1-C2-C3 58°; O1-C2-C3-N4 -60°; C2-C3-N4-C5 141°; N4-C5-C6-C7 57°; C6-C7-C8-C9 153° | 0.121

**OCC/N=C\C=C\C1CC1**

- 1: H11-O1-C2-C3 50°; O1-C2-C3-N4 -56°; C2-C3-N4-C5 -171°; N4-C5-C6-C7 178°; C6-C7-C8-C9 -150°; hydrogen bond O1-H···N4 2.27 Å | 0.000
- 2: H11-O1-C2-C3 63°; O1-C2-C3-N4 -66°; C2-C3-N4-C5 109°; N4-C5-C6-C7 177°; C6-C7-C8-C9 144° | 0.054
- 3: H11-O1-C2-C3 -49°; O1-C2-C3-N4 56°; C2-C3-N4-C5 171°; N4-C5-C6-C7 180°; C6-C7-C8-C9 32°; hydrogen bond O1-H···N4 2.25 Å | 0.066
- 4: H11-O1-C2-C3 49°; O1-C2-C3-N4 -56°; C2-C3-N4-C5 -169°; N4-C5-C6-C7 179°; C6-C7-C8-C9 -78°; hydrogen bond O1-H···N4 2.26 Å | 0.066
- 5: H11-O1-C2-C3 -49°; O1-C2-C3-N4 56°; C2-C3-N4-C5 172°; N4-C5-C6-C7 -179°; C6-C7-C8-C9 -53°; hydrogen bond O1-H···N4 2.26 Å | 0.068

**CO/N=C/[C@]1(C#Cc2cn[nH]n2)CC[C@H](F)NC1**

- 1: C1-O2-N3-C4 -179°; N3-C4-C5-C6 129°; C4 on C5 equatorial; C6 on C5 axial; F16 on C15 axial | 0.000
- 2: C1-O2-N3-C4 -179°; N3-C4-C5-C6 -120°; C4 on C5 equatorial; C6 on C5 axial; F16 on C15 axial | 0.007
- 3: C1-O2-N3-C4 180°; N3-C4-C5-C6 -2°; C4 on C5 equatorial; C6 on C5 axial; F16 on C15 axial | 0.019
- 4: C1-O2-N3-C4 175°; N3-C4-C5-C6 -106° | 0.148
- 5: C1-O2-N3-C4 -179°; N3-C4-C5-C6 132° | 0.150

**CO/N=C\[C@]1(C#Cc2cn[nH]n2)CC[C@H](F)NC1**

- 1: C1-O2-N3-C4 -180°; N3-C4-C5-C6 180°; C4 on C5 equatorial; C6 on C5 axial; F16 on C15 axial | 0.000
- 2: C1-O2-N3-C4 178°; N3-C4-C5-C6 -60°; C4 on C5 axial; C6 on C5 equatorial; F16 on C15 equatorial | 0.168
- 3: C1-O2-N3-C4 -178°; N3-C4-C5-C6 61°; C4 on C5 axial; C6 on C5 equatorial; F16 on C15 equatorial | 0.179
- 4: C1-O2-N3-C4 -176°; N3-C4-C5-C6 61°; C4 on C5 axial; C6 on C5 equatorial; F16 on C15 equatorial | 0.184
- 5: C1-O2-N3-C4 179°; N3-C4-C5-C6 -110°; C4 on C5 axial; C6 on C5 equatorial; F16 on C15 equatorial; hydrogen bond N17-H···O2 2.22 Å | 0.193